A distorted molecule: calculated positions (Å) and forces (eV/Å, ±0.009); atoms in the order of the SMILES, hydrogens last

# C=C[C@H](O/C=C\C(C)C)OC(F)(F)F

Energy above the relaxed shape: 2.074 eV

{"atoms": ["C", "C", "C", "O", "C", "C", "C", "C", "C", "O", "C", "F", "F", "F", "H", "H", "H", "H", "H", "H", "H", "H", "H", "H", "H", "H", "H"],
 "positions": [[0.62, 3.138, 2.416], [-0.184, 2.149, 1.931], [0.439, 0.759, 1.723], [0.116, 0.435, 0.349], [0.678, -0.701, -0.156], [0.32, -1.159, -1.385], [-0.69, -0.601, -2.249], [-1.835, -1.732, -2.444], [-0.064, -0.16, -3.565], [-0.134, -0.182, 2.423], [0.608, -0.596, 3.475], [1.054, 0.301, 4.26], [1.722, -1.32, 3.035], [-0.037, -1.454, 4.231], [0.138, 4.06, 2.525], [1.582, 3.013, 2.532], [-1.158, 2.243, 1.781], [1.487, 0.771, 1.768], [1.448, -1.093, 0.41], [0.935, -2.08, -1.654], [-1.227, 0.217, -1.824], [-1.32, -2.672, -3.006], [-2.181, -2.029, -1.546], [-2.562, -1.288, -3.156], [0.409, -1.076, -4.072], [-0.849, 0.235, -4.267], [0.659, 0.588, -3.522]],
 "forces": [[-6.112, -1.428, -1.963], [6.339, -0.632, 1.68], [-0.951, 3.697, -5.043], [-0.219, 0.831, 0.403], [-1.551, 0.697, -2.254], [2.67, -1.226, 2.73], [-1.614, -1.49, -1.327], [3.732, 0.627, -5.249], [-1.754, -2.349, -2.049], [-1.277, -3.299, 4.181], [0.848, -3.495, -0.741], [0.778, 2.419, 0.794], [-0.868, 1.014, -0.09], [-1.12, -0.236, -0.368], [-0.094, 1.38, 0.451], [4.809, -0.52, 0.785], [-4.059, 0.401, -0.705], [1.573, 0.111, 0.593], [1.387, -1.038, 1.028], [-1.112, 1.269, -0.117], [0.011, 0.708, 0.664], [-1.244, 2.061, 1.308], [-1.447, -0.865, 2.812], [0.018, -0.586, 0.696], [-0.614, 1.278, 0.599], [0.572, -0.508, 0.558], [1.303, 1.177, 0.625]]}